Conformers of C[C@H](N[C@H]1CCCC[C@@H]1C(=O)c1sncc1CCO)[C@]1(O)CO1 (calculated, gas phase, atoms numbered as in the SMILES, hydrogens last, ±0.4 kJ/mol):

| conformer | shape | energy above the lowest (kJ/mol) |
| --- | --- | --- |
| 1 | C1-C2-N3-C4 168°; C2-N3-C4-C5 107°; C8-C9-C10-O11 -76°; C9-C10-C12-S13 -17°; C15-C16-C17-C18 -89°; N3 on C4 equatorial; C10 on C9 equatorial; hydrogen bond O19-H···O11 1.93 Å | 0.0 |
| 2 | C1-C2-N3-C4 64°; C2-N3-C4-C5 67°; C8-C9-C10-O11 -57°; C9-C10-C12-S13 -13°; C15-C16-C17-C18 -90°; N3 on C4 equatorial; C10 on C9 equatorial; hydrogen bond O19-H···O11 1.95 Å | 2.5 |
| 3 | C1-C2-N3-C4 162°; C2-N3-C4-C5 118°; C8-C9-C10-O11 -16°; C9-C10-C12-S13 -25°; C15-C16-C17-C18 -86°; N3 on C4 axial; C10 on C9 axial; hydrogen bond O19-H···O11 1.96 Å; hydrogen bond O21-H···N3 2.16 Å | 4.5 |
| 4 | C1-C2-N3-C4 -67°; C2-N3-C4-C5 147°; C8-C9-C10-O11 -120°; C9-C10-C12-S13 -133°; C15-C16-C17-C18 -104°; N3 on C4 axial; C10 on C9 axial; hydrogen bond O21-H···O19 1.85 Å | 15.1 |
| 5 | C1-C2-N3-C4 66°; C2-N3-C4-C5 -88°; C8-C9-C10-O11 -75°; C9-C10-C12-S13 147°; C15-C16-C17-C18 80°; N3 on C4 equatorial; C10 on C9 equatorial | 17.3 |